Calculated enthalpies of isomers (isolated molecules, 298.15 K)

**C7H13NO2 (±0.2 kcal/mol)**

isomer,relative enthalpy (kcal/mol)
CC(=O)C[C@H](O)/C=C\CN,0.6
CC(=O)C[C@H](O)/C=C/CN,0.0

**C3H7ClN2 (±0.16 kcal/mol)**

isomer,relative enthalpy (kcal/mol)
C/N=C(/Cl)CN,6.6
C/N=C(\Cl)CN,0.0

**C4H7BN2O2 (±0.4 kcal/mol)**

isomer,relative enthalpy (kcal/mol)
N#C[C@H]1C[C@H](B(O)O)N1,41.5
N#CC[C@H]1N[C@H]1B(O)O,39.0
N#CC/C=N/CB(O)O,29.9
C/N=C(\CC#N)B(O)O,29.7
C/N=C(\C#N)CB(O)O,25.4
N#CCCC(=N)B(O)O,23.3
Cn1ccc(B(O)O)n1,19.8
OB(O)N1C=CNC=C1,19.6
Cc1c[nH]nc1B(O)O,15.6
Cc1cc(B(O)O)[nH]n1,14.1
Cc1c[nH]c(B(O)O)n1,0.0

**C13H18BrN3O3S (±0.3 kcal/mol)**

isomer,relative enthalpy (kcal/mol)
NS(=O)(=O)[C@H]1C[C@H](Br)[C@H](CCO)[C@H]1/N=C\c1ccccn1,4.7
NS(=O)(=O)[C@H]1C[C@H](Br)[C@@H](CCO)[C@@H]1/N=C\c1ccccn1,1.4
NS(=O)(=O)[C@H]1C[C@H](Br)[C@H](CCO)[C@@H]1/N=C/c1ccccn1,0.5
NS(=O)(=O)[C@H]1C[C@H](Br)[C@H](CCO)[C@H]1/N=C/c1ccccn1,0.0